Computed conformers of Nc1nccc(-c2ccco2)n1 (gas phase, atoms numbered as in the SMILES, hydrogens last, from a machine-learned potential, ±0.1 kcal/mol):

conformer: shape, ΔE (kcal/mol)
1: H13-N1-C2-N3 -164°; C5-C6-C7-C8 -178°, 0.00
2: H13-N1-C2-N3 -164°; C5-C6-C7-C8 -2°, 2.32